Bonds broken and formed (computed, isolated molecules, 298.15 K, bond dissociation enthalpies in kcal/mol, from a machine-learned potential, ±0.6 kcal/mol)

CC(=O)C(CCC=O)CS(C)(=O)=O + Cl -> CC(=O)C(Cl)CCC=O + CS(C)(=O)=O
Broken: C-C in CC(=O)C(CCC=O)CS(C)(=O)=O 83.6, Cl-H in Cl 103.0
Formed: C-Cl in CC(=O)C(Cl)CCC=O 74.9, C-H in CS(C)(=O)=O 104.6
ΔH = 186.6 - 179.5 = 7.1 kcal/mol